# Conformers (computed, isolated molecules, atoms numbered as in the SMILES, hydrogens last, ±0.4 kJ/mol)

## C#C/C=C(/CC=C)C1CC1

{"conformer": "1", "shape": "C3-C4-C5-C6 113°; C4-C5-C6-C7 118°; C3-C4-C8-C9 36°", "energy_above_the_lowest_kj_per_mol": 0.00}
{"conformer": "2", "shape": "C3-C4-C5-C6 -10°; C4-C5-C6-C7 117°; C3-C4-C8-C9 -113°", "energy_above_the_lowest_kj_per_mol": 0.52}
{"conformer": "3", "shape": "C3-C4-C5-C6 110°; C4-C5-C6-C7 -10°; C3-C4-C8-C9 -35°", "energy_above_the_lowest_kj_per_mol": 0.67}
{"conformer": "4", "shape": "C3-C4-C5-C6 -13°; C4-C5-C6-C7 116°; C3-C4-C8-C9 44°", "energy_above_the_lowest_kj_per_mol": 1.16}
{"conformer": "5", "shape": "C3-C4-C5-C6 -122°; C4-C5-C6-C7 119°; C3-C4-C8-C9 -50°", "energy_above_the_lowest_kj_per_mol": 1.91}

## C=Cc1csc(C#N)n1

{"conformer": "1", "shape": "C1-C2-C3-C4 180°", "energy_above_the_lowest_kj_per_mol": 0.00}
{"conformer": "2", "shape": "C1-C2-C3-C4 0°", "energy_above_the_lowest_kj_per_mol": 5.41}

## O=[N+]([O-])c1ccc([C@@H]2O[C@H]2CCl)cc1

{"conformer": "1", "shape": "O1-N2-C4-C5 1°; C6-C7-C8-O9 16°; O9-C10-C11-Cl12 160°", "energy_above_the_lowest_kj_per_mol": 0.00}
{"conformer": "2", "shape": "O1-N2-C4-C5 1°; C6-C7-C8-O9 -164°; O9-C10-C11-Cl12 -82°", "energy_above_the_lowest_kj_per_mol": 2.44}
{"conformer": "3", "shape": "O1-N2-C4-C5 178°; C6-C7-C8-O9 -167°; O9-C10-C11-Cl12 50°", "energy_above_the_lowest_kj_per_mol": 3.95}